**Computed bond dissociation enthalpy by substituent (gas phase, 298.15 K, machine-learned potential, ±0.5 kcal/mol)**

substituent	molecule	product	bond dissociation enthalpy (kcal/mol)
amino	NCCCCF	NCC[CH]CF + [H]	99.2
carbamoyl	NC(=O)CCCCF	NC(=O)CC[CH]CF + [H]	99.2
aminomethyl	NCCCCCF	NCCC[CH]CF + [H]	99.6
cyclopropyl	FCCCCC1CC1	FC[CH]CCC1CC1 + [H]	99.6
methoxymethyl	COCCCCCF	COCCC[CH]CF + [H]	99.7
hydroxymethyl	OCCCCCF	OCCC[CH]CF + [H]	99.8
benzyl	FCCCCCc1ccccc1	FC[CH]CCCc1ccccc1 + [H]	99.8
methyl	CCCCCF	CCC[CH]CF + [H]	99.8
dimethylamino	CN(C)CCCCF	CN(C)CC[CH]CF + [H]	99.8
H	CCCCF	CC[CH]CF + [H]	99.9
2-oxopropyl	CC(=O)CCCCCF	CC(=O)CCC[CH]CF + [H]	100.0
acetoxy	CC(=O)OCCCCF	CC(=O)OCC[CH]CF + [H]	100.1
mercapto	FCCCCS	FC[CH]CCS + [H]	100.2
propargyl	C#CCCCCCF	C#CCCC[CH]CF + [H]	100.2
methylthio	CSCCCCF	CSCC[CH]CF + [H]	100.2
nitro	O=[N+]([O-])CCCCF	O=[N+]([O-])CC[CH]CF + [H]	100.2
formyl	O=CCCCCF	O=CCC[CH]CF + [H]	100.3
trifluoromethyl	FCCCCC(F)(F)F	FC[CH]CCC(F)(F)F + [H]	100.3
bromo	FCCCCBr	FC[CH]CCBr + [H]	100.3
fluoro	FCCCCF	FC[CH]CCF + [H]	100.7

substituent	molecule	product	bond dissociation enthalpy (kcal/mol)
formyl	NC(C=O)C(=O)OCF	N[CH]C=O + O=[C]OCF	66.7
vinyl	C=CC(N)C(=O)OCF	C=C[CH]N + O=[C]OCF	70.9
carboxy	NC(C(=O)O)C(=O)OCF	N[CH]C(=O)O + O=[C]OCF	71.0
methoxycarbonyl	COC(=O)C(N)C(=O)OCF	COC(=O)[CH]N + O=[C]OCF	71.1
cyano	N#CC(N)C(=O)OCF	N#C[CH]N + O=[C]OCF	71.8
ethynyl	C#CC(N)C(=O)OCF	C#C[CH]N + O=[C]OCF	72.2
nitro	NC(C(=O)OCF)[N+](=O)[O-]	N[CH][N+](=O)[O-] + O=[C]OCF	72.3
phenyl	NC(C(=O)OCF)c1ccccc1	N[CH]c1ccccc1 + O=[C]OCF	73.6
carbamoyl	NC(=O)C(N)C(=O)OCF	N[CH]C(N)=O + O=[C]OCF	75.2
methylsulfonyl	CS(=O)(=O)C(N)C(=O)OCF	CS(=O)(=O)[CH]N + O=[C]OCF	80.1
trifluoromethyl	NC(C(=O)OCF)C(F)(F)F	N[CH]C(F)(F)F + O=[C]OCF	81.3
mercapto	NC(S)C(=O)OCF	N[CH]S + O=[C]OCF	82.5
methylthio	CSC(N)C(=O)OCF	CS[CH]N + O=[C]OCF	83.4
dimethylamino	CN(C)C(N)C(=O)OCF	CN(C)[CH]N + O=[C]OCF	85.0
amino	NC(N)C(=O)OCF	N[CH]N + O=[C]OCF	85.4
cyclopropyl	NC(C(=O)OCF)C1CC1	N[CH]C1CC1 + O=[C]OCF	85.6
aminomethyl	NCC(N)C(=O)OCF	N[CH]CN + O=[C]OCF	85.6
acetamido	CC(=O)NC(N)C(=O)OCF	CC(=O)N[CH]N + O=[C]OCF	85.7
methoxy	COC(N)C(=O)OCF	CO[CH]N + O=[C]OCF	86.0
acetoxy	CC(=O)OC(N)C(=O)OCF	CC(=O)O[CH]N + O=[C]OCF	86.4
chloro	NC(Cl)C(=O)OCF	N[CH]Cl + O=[C]OCF	86.4
isopropyl	CC(C)C(N)C(=O)OCF	CC(C)[CH]N + O=[C]OCF	86.5
tert-butyl	CC(C)(C)C(N)C(=O)OCF	CC(C)(C)[CH]N + O=[C]OCF	86.6
methyl	CC(N)C(=O)OCF	C[CH]N + O=[C]OCF	86.7
H	NCC(=O)OCF	[CH2]N + O=[C]OCF	87.0
ethyl	CCC(N)C(=O)OCF	CC[CH]N + O=[C]OCF	87.2
benzyl	NC(Cc1ccccc1)C(=O)OCF	N[CH]Cc1ccccc1 + O=[C]OCF	87.3
hydroxy	NC(O)C(=O)OCF	N[CH]O + O=[C]OCF	87.7
hydroxymethyl	NC(CO)C(=O)OCF	N[CH]CO + O=[C]OCF	87.7
bromo	NC(Br)C(=O)OCF	N[CH]Br + O=[C]OCF	88.2
fluoro	NC(F)C(=O)OCF	N[CH]F + O=[C]OCF	89.0

substituent	molecule	product	bond dissociation enthalpy (kcal/mol)
carbamoyl	NC(=O)c1cccc(C(=O)CS)c1	NC(=O)c1[c]c(C(=O)CS)ccc1 + [H]	109.6
tert-butyl	CC(C)(C)c1cccc(C(=O)CS)c1	CC(C)(C)c1[c]c(C(=O)CS)ccc1 + [H]	110.0
benzyl	O=C(CS)c1cccc(Cc2ccccc2)c1	O=C(CS)c1[c]c(Cc2ccccc2)ccc1 + [H]	110.5
acetyl	CC(=O)c1cccc(C(=O)CS)c1	CC(=O)c1[c]c(C(=O)CS)ccc1 + [H]	110.6
isopropyl	CC(C)c1cccc(C(=O)CS)c1	CC(C)c1[c]c(C(=O)CS)ccc1 + [H]	110.6
dimethylamino	CN(C)c1cccc(C(=O)CS)c1	CN(C)c1[c]c(C(=O)CS)ccc1 + [H]	110.8
vinyl	C=Cc1cccc(C(=O)CS)c1	C=Cc1[c]c(C(=O)CS)ccc1 + [H]	110.9
methylthio	CSc1cccc(C(=O)CS)c1	CSc1[c]c(C(=O)CS)ccc1 + [H]	111.1
cyclopropyl	O=C(CS)c1cccc(C2CC2)c1	O=C(CS)c1[c]c(C2CC2)ccc1 + [H]	111.2
ethyl	CCc1cccc(C(=O)CS)c1	CCc1[c]c(C(=O)CS)ccc1 + [H]	111.2
phenyl	O=C(CS)c1cccc(-c2ccccc2)c1	O=C(CS)c1[c]c(-c2ccccc2)ccc1 + [H]	111.2
acetoxy	CC(=O)Oc1cccc(C(=O)CS)c1	CC(=O)Oc1[c]c(C(=O)CS)ccc1 + [H]	111.3
methyl	Cc1cccc(C(=O)CS)c1	Cc1[c]c(C(=O)CS)ccc1 + [H]	111.4
H	O=C(CS)c1ccccc1	O=C(CS)c1[c]cccc1 + [H]	111.5
acetamido	CC(=O)Nc1cccc(C(=O)CS)c1	CC(=O)Nc1[c]c(C(=O)CS)ccc1 + [H]	111.5
mercapto	O=C(CS)c1cccc(S)c1	O=C(CS)c1[c]c(S)ccc1 + [H]	111.8
methoxy	COc1cccc(C(=O)CS)c1	COc1[c]c(C(=O)CS)ccc1 + [H]	112.0
hydroxymethyl	O=C(CS)c1cccc(CO)c1	O=C(CS)c1[c]c(CO)ccc1 + [H]	112.1
formyl	O=Cc1cccc(C(=O)CS)c1	O=Cc1[c]c(C(=O)CS)ccc1 + [H]	112.3
methoxycarbonyl	COC(=O)c1cccc(C(=O)CS)c1	COC(=O)c1[c]c(C(=O)CS)ccc1 + [H]	112.4
aminomethyl	NCc1cccc(C(=O)CS)c1	NCc1[c]c(C(=O)CS)ccc1 + [H]	112.5
carboxy	O=C(O)c1cccc(C(=O)CS)c1	O=C(O)c1[c]c(C(=O)CS)ccc1 + [H]	112.6
amino	Nc1cccc(C(=O)CS)c1	Nc1[c]c(C(=O)CS)ccc1 + [H]	112.6
bromo	O=C(CS)c1cccc(Br)c1	O=C(CS)c1[c]c(Br)ccc1 + [H]	112.7
ethynyl	C#Cc1cccc(C(=O)CS)c1	C#Cc1[c]c(C(=O)CS)ccc1 + [H]	112.7
methylsulfonyl	CS(=O)(=O)c1cccc(C(=O)CS)c1	CS(=O)(=O)c1[c]c(C(=O)CS)ccc1 + [H]	112.9
hydroxy	O=C(CS)c1cccc(O)c1	O=C(CS)c1[c]c(O)ccc1 + [H]	112.9
trifluoromethyl	O=C(CS)c1cccc(C(F)(F)F)c1	O=C(CS)c1[c]c(C(F)(F)F)ccc1 + [H]	112.9
chloro	O=C(CS)c1cccc(Cl)c1	O=C(CS)c1[c]c(Cl)ccc1 + [H]	113.2
cyano	N#Cc1cccc(C(=O)CS)c1	N#Cc1[c]c(C(=O)CS)ccc1 + [H]	113.3
fluoro	O=C(CS)c1cccc(F)c1	O=C(CS)c1[c]c(F)ccc1 + [H]	114.2
nitro	O=C(CS)c1cccc([N+](=O)[O-])c1	O=C(CS)c1[c]c([N+](=O)[O-])ccc1 + [H]	114.2